# Computed bond dissociation enthalpies (isolated molecules, 298.15 K, some bonds left out, machine-learned potential, ±2 kJ/mol)

## CC(=O)OCC(CC=O)OC(F)(F)F

{"bond": "C-C", "radicals_formed": "[CH3] (methyl radical) + O=[C]OCC(CC=O)OC(F)(F)F", "bond_dissociation_enthalpy_kj_per_mol": 395}
{"bond": "C-O", "radicals_formed": "C[C]=O (acetyl radical) + [O]CC(CC=O)OC(F)(F)F", "bond_dissociation_enthalpy_kj_per_mol": 420}
{"bond": "C-O", "radicals_formed": "CC([O])=O + [CH2]C(CC=O)OC(F)(F)F", "bond_dissociation_enthalpy_kj_per_mol": 372}
{"bond": "C-C", "radicals_formed": "[CH2]OC(C)=O + O=CC[CH]OC(F)(F)F", "bond_dissociation_enthalpy_kj_per_mol": 372}
{"bond": "C-C", "radicals_formed": "CC(=O)OC[CH]OC(F)(F)F + [CH2]C=O", "bond_dissociation_enthalpy_kj_per_mol": 342}
{"bond": "C-C", "radicals_formed": "[CH2]C(COC(C)=O)OC(F)(F)F + [CH]=O (formyl radical)", "bond_dissociation_enthalpy_kj_per_mol": 347}
{"bond": "C-O", "radicals_formed": "CC(=O)OC[CH]CC=O + [O]C(F)(F)F", "bond_dissociation_enthalpy_kj_per_mol": 409}
{"bond": "C-O", "radicals_formed": "CC(=O)OCC([O])CC=O + F[C](F)F", "bond_dissociation_enthalpy_kj_per_mol": 435}
{"bond": "C-F", "radicals_formed": "CC(=O)OCC(CC=O)O[C](F)F + [F] (fluorine atom)", "bond_dissociation_enthalpy_kj_per_mol": 534}
{"bond": "C-H", "radicals_formed": "[CH2]C(=O)OCC(CC=O)OC(F)(F)F + [H] (hydrogen atom)", "bond_dissociation_enthalpy_kj_per_mol": 411}
{"bond": "C-H", "radicals_formed": "CC(=O)O[CH]C(CC=O)OC(F)(F)F + [H] (hydrogen atom)", "bond_dissociation_enthalpy_kj_per_mol": 413}
{"bond": "C-H", "radicals_formed": "CC(=O)OC[C](CC=O)OC(F)(F)F + [H] (hydrogen atom)", "bond_dissociation_enthalpy_kj_per_mol": 418}
{"bond": "C-H", "radicals_formed": "CC(=O)OCC([CH]C=O)OC(F)(F)F + [H] (hydrogen atom)", "bond_dissociation_enthalpy_kj_per_mol": 386}
{"bond": "C-H", "radicals_formed": "CC(=O)OCC(C[C]=O)OC(F)(F)F + [H] (hydrogen atom)", "bond_dissociation_enthalpy_kj_per_mol": 376}

## CS(=O)(=O)c1nc(-c2ccccc2)co1

{"bond": "C-S", "radicals_formed": "[CH3] (methyl radical) + O=[S](=O)c1nc(-c2ccccc2)co1", "bond_dissociation_enthalpy_kj_per_mol": 311}
{"bond": "C-S", "radicals_formed": "C[S](=O)=O + [c]1nc(-c2ccccc2)co1", "bond_dissociation_enthalpy_kj_per_mol": 338}
{"bond": "C-C", "radicals_formed": "CS(=O)(=O)c1n[c]co1 + [c]1ccccc1 (phenyl radical)", "bond_dissociation_enthalpy_kj_per_mol": 530}
{"bond": "C-H", "radicals_formed": "[CH2]S(=O)(=O)c1nc(-c2ccccc2)co1 + [H] (hydrogen atom)", "bond_dissociation_enthalpy_kj_per_mol": 440}
{"bond": "C-H", "radicals_formed": "CS(=O)(=O)c1nc(-c2[c]cccc2)co1 + [H] (hydrogen atom)", "bond_dissociation_enthalpy_kj_per_mol": 471}
{"bond": "C-H", "radicals_formed": "CS(=O)(=O)c1nc(-c2c[c]ccc2)co1 + [H] (hydrogen atom)", "bond_dissociation_enthalpy_kj_per_mol": 472}
{"bond": "C-H", "radicals_formed": "CS(=O)(=O)c1nc(-c2cc[c]cc2)co1 + [H] (hydrogen atom)", "bond_dissociation_enthalpy_kj_per_mol": 474}
{"bond": "C-H", "radicals_formed": "CS(=O)(=O)c1nc(-c2ccccc2)[c]o1 + [H] (hydrogen atom)", "bond_dissociation_enthalpy_kj_per_mol": 509}

## CP(C)PCC(F)(F)F

{"bond": "C-P", "radicals_formed": "[CH3] (methyl radical) + C[P]PCC(F)(F)F", "bond_dissociation_enthalpy_kj_per_mol": 301}
{"bond": "P-P", "radicals_formed": "C[P]C + FC(F)(F)C[PH]", "bond_dissociation_enthalpy_kj_per_mol": 251}
{"bond": "C-P", "radicals_formed": "CP(C)[PH] + [CH2]C(F)(F)F", "bond_dissociation_enthalpy_kj_per_mol": 294}
{"bond": "C-C", "radicals_formed": "[CH2]PP(C)C + F[C](F)F", "bond_dissociation_enthalpy_kj_per_mol": 395}
{"bond": "C-F", "radicals_formed": "CP(C)PC[C](F)F + [F] (fluorine atom)", "bond_dissociation_enthalpy_kj_per_mol": 526}
{"bond": "C-H", "radicals_formed": "[CH2]P(C)PCC(F)(F)F + [H] (hydrogen atom)", "bond_dissociation_enthalpy_kj_per_mol": 403}
{"bond": "P-H", "radicals_formed": "CP(C)[P]CC(F)(F)F + [H] (hydrogen atom)", "bond_dissociation_enthalpy_kj_per_mol": 331}
{"bond": "C-H", "radicals_formed": "CP(C)P[CH]C(F)(F)F + [H] (hydrogen atom)", "bond_dissociation_enthalpy_kj_per_mol": 401}

## O=Cc1nc2ccc(C(=O)O)cc2[nH]1

{"bond": "C-C", "radicals_formed": "[CH]=O (formyl radical) + O=C(O)c1ccc2n[c][nH]c2c1", "bond_dissociation_enthalpy_kj_per_mol": 432}
{"bond": "C-C", "radicals_formed": "O=Cc1nc2cc[c]cc2[nH]1 + O=[C]O", "bond_dissociation_enthalpy_kj_per_mol": 449}
{"bond": "C-O", "radicals_formed": "O=[C]c1ccc2nc(C=O)[nH]c2c1 + [OH] (hydroxyl radical)", "bond_dissociation_enthalpy_kj_per_mol": 458}
{"bond": "C-H", "radicals_formed": "O=[C]c1nc2ccc(C(=O)O)cc2[nH]1 + [H] (hydrogen atom)", "bond_dissociation_enthalpy_kj_per_mol": 397}
{"bond": "C-H", "radicals_formed": "O=Cc1nc2[c]cc(C(=O)O)cc2[nH]1 + [H] (hydrogen atom)", "bond_dissociation_enthalpy_kj_per_mol": 482}
{"bond": "C-H", "radicals_formed": "O=Cc1nc2c[c]c(C(=O)O)cc2[nH]1 + [H] (hydrogen atom)", "bond_dissociation_enthalpy_kj_per_mol": 478}
{"bond": "O-H", "radicals_formed": "[O]C(=O)c1ccc2nc(C=O)[nH]c2c1 + [H] (hydrogen atom)", "bond_dissociation_enthalpy_kj_per_mol": 459}
{"bond": "C-H", "radicals_formed": "O=Cc1nc2ccc(C(=O)O)[c]c2[nH]1 + [H] (hydrogen atom)", "bond_dissociation_enthalpy_kj_per_mol": 482}
{"bond": "N-H", "radicals_formed": "O=CC1=Nc2ccc(C(=O)O)cc2[N]1 + [H] (hydrogen atom)", "bond_dissociation_enthalpy_kj_per_mol": 444}

## CC1C=CC(OC(F)(F)F)C=C1

{"bond": "C-C", "radicals_formed": "[CH3] (methyl radical) + FC(F)(F)OC1C=C[CH]C=C1", "bond_dissociation_enthalpy_kj_per_mol": 276}
{"bond": "C-O", "radicals_formed": "CC1C=C[CH]C=C1 + [O]C(F)(F)F", "bond_dissociation_enthalpy_kj_per_mol": 314}
{"bond": "C-O", "radicals_formed": "CC1C=CC([O])C=C1 + F[C](F)F", "bond_dissociation_enthalpy_kj_per_mol": 440}
{"bond": "C-F", "radicals_formed": "CC1C=CC(O[C](F)F)C=C1 + [F] (fluorine atom)", "bond_dissociation_enthalpy_kj_per_mol": 536}
{"bond": "C-H", "radicals_formed": "[CH2]C1C=CC(OC(F)(F)F)C=C1 + [H] (hydrogen atom)", "bond_dissociation_enthalpy_kj_per_mol": 429}
{"bond": "C-H", "radicals_formed": "C[C]1C=CC(OC(F)(F)F)C=C1 + [H] (hydrogen atom)", "bond_dissociation_enthalpy_kj_per_mol": 313}
{"bond": "C-H", "radicals_formed": "CC1[C]=CC(OC(F)(F)F)C=C1 + [H] (hydrogen atom)", "bond_dissociation_enthalpy_kj_per_mol": 461}
{"bond": "C-H", "radicals_formed": "CC1C=[C]C(OC(F)(F)F)C=C1 + [H] (hydrogen atom)", "bond_dissociation_enthalpy_kj_per_mol": 468}
{"bond": "C-H", "radicals_formed": "CC1C=C[C](OC(F)(F)F)C=C1 + [H] (hydrogen atom)", "bond_dissociation_enthalpy_kj_per_mol": 322}

## C#Cc1cccc(Cl)c1NC(C)=O

{"bond": "C-C", "radicals_formed": "[C]#C + CC(=O)Nc1[c]cccc1Cl", "bond_dissociation_enthalpy_kj_per_mol": 569}
{"bond": "C-Cl", "radicals_formed": "C#Cc1ccc[c]c1NC(C)=O + [Cl] (chlorine atom)", "bond_dissociation_enthalpy_kj_per_mol": 385}
{"bond": "C-N", "radicals_formed": "C#Cc1[c]c(Cl)ccc1 + CC([NH])=O", "bond_dissociation_enthalpy_kj_per_mol": 460}
{"bond": "C-N", "radicals_formed": "C#Cc1cccc(Cl)c1[NH] + C[C]=O (acetyl radical)", "bond_dissociation_enthalpy_kj_per_mol": 335}
{"bond": "C-C", "radicals_formed": "C#Cc1cccc(Cl)c1N[C]=O + [CH3] (methyl radical)", "bond_dissociation_enthalpy_kj_per_mol": 368}
{"bond": "C-H", "radicals_formed": "C#Cc1[c]ccc(Cl)c1NC(C)=O + [H] (hydrogen atom)", "bond_dissociation_enthalpy_kj_per_mol": 479}
{"bond": "C-H", "radicals_formed": "C#Cc1c[c]cc(Cl)c1NC(C)=O + [H] (hydrogen atom)", "bond_dissociation_enthalpy_kj_per_mol": 475}
{"bond": "C-H", "radicals_formed": "C#Cc1cc[c]c(Cl)c1NC(C)=O + [H] (hydrogen atom)", "bond_dissociation_enthalpy_kj_per_mol": 479}
{"bond": "N-H", "radicals_formed": "C#Cc1cccc(Cl)c1[N]C(C)=O + [H] (hydrogen atom)", "bond_dissociation_enthalpy_kj_per_mol": 405}
{"bond": "C-H", "radicals_formed": "C#Cc1cccc(Cl)c1NC([CH2])=O + [H] (hydrogen atom)", "bond_dissociation_enthalpy_kj_per_mol": 411}